## Computed conformers of N#Cc1cnnc(C(=O)OCO)n1 (gas phase, atoms numbered as in the SMILES, hydrogens last, machine-learned potential, ±0.004 eV)

conformer: shape, ΔE (eV)
1: N6-C7-C8-O9 -178°; C7-C8-O10-C11 -179°; C8-O10-C11-O12 -67°; O10-C11-O12-H17 76°; hydrogen bond O12-H···O9 2.25 Å, 0.000
2: N6-C7-C8-O9 2°; C7-C8-O10-C11 -180°; C8-O10-C11-O12 -68°; O10-C11-O12-H17 76°; hydrogen bond O12-H···O9 2.25 Å, 0.010
3: N6-C7-C8-O9 -150°; C7-C8-O10-C11 -178°; C8-O10-C11-O12 -176°; O10-C11-O12-H17 -69°, 0.128
4: N6-C7-C8-O9 -32°; C7-C8-O10-C11 179°; C8-O10-C11-O12 174°; O10-C11-O12-H17 71°, 0.140

17
N#Cc1cnnc(C(=O)OCO)n1 conformer 1, 0.000 eV
N -2.647 3.417 2.463
C -1.873 2.619 2.144
C -0.879 1.628 1.815
C 0.055 1.221 2.773
N 0.981 0.318 2.484
N 0.999 -0.200 1.258
C 0.084 0.214 0.385
C 0.113 -0.390 -1.000
O -0.654 -0.050 -1.865
O 1.054 -1.314 -1.130
C 1.106 -1.896 -2.456
O -0.012 -2.645 -2.738
N -0.875 1.121 0.594
H 0.060 1.624 3.775
H 1.254 -1.079 -3.161
H 1.962 -2.557 -2.419
H -0.730 -2.030 -2.922

17
N#Cc1cnnc(C(=O)OCO)n1 conformer 2, 0.010 eV
N 1.605 -1.415 -4.126
C 1.290 -1.442 -3.013
C 0.915 -1.547 -1.626
C 0.992 -2.773 -0.963
N 0.653 -2.881 0.317
N 0.231 -1.797 0.955
C 0.170 -0.650 0.278
C -0.329 0.533 1.075
O -0.609 0.463 2.244
O -0.420 1.627 0.329
C -0.887 2.784 1.064
O -2.196 2.652 1.461
N 0.496 -0.456 -1.002
H 1.329 -3.673 -1.455
H -0.206 2.930 1.901
H -0.824 3.593 0.348
H -2.209 2.051 2.212

17
N#Cc1cnnc(C(=O)OCO)n1 conformer 3, 0.128 eV
N 3.325 0.355 3.839
C 2.483 0.064 3.102
C 1.405 -0.346 2.237
C 0.499 -1.325 2.657
N -0.505 -1.705 1.880
N -0.641 -1.124 0.691
C 0.255 -0.207 0.332
C 0.117 0.395 -1.046
O 1.061 0.794 -1.672
O -1.146 0.417 -1.451
C -1.328 0.941 -2.788
O -2.677 0.988 -3.042
N 1.299 0.222 1.047
H 0.582 -1.807 3.620
H -0.939 1.953 -2.824
H -0.775 0.295 -3.469
H -3.014 0.092 -3.113

17
N#Cc1cnnc(C(=O)OCO)n1 conformer 4, 0.140 eV
N 3.645 -1.701 -2.086
C 2.559 -1.650 -1.690
C 1.197 -1.650 -1.220
C 0.403 -2.791 -1.351
N -0.855 -2.801 -0.926
N -1.351 -1.694 -0.386
C -0.551 -0.634 -0.276
C -1.189 0.590 0.332
O -2.352 0.859 0.202
O -0.299 1.305 1.013
C -0.837 2.510 1.609
O 0.149 3.077 2.378
N 0.725 -0.546 -0.660
H 0.776 -3.701 -1.796
H -1.183 3.150 0.798
H -1.665 2.240 2.257
H 0.828 3.437 1.804